Calculated positions (Å), relaxed molecules. Atoms in the order of the SMILES, hydrogens last

19
C5H9NO3S
C 1.826 -1.203 3.244
O 1.729 -0.929 1.840
C 0.497 -0.610 1.425
O -0.467 -0.546 2.143
C 0.485 -0.329 -0.039
N -0.642 -0.939 -0.777
C -0.621 0.492 -0.568
S -0.211 1.494 -2.007
C -1.889 1.565 -2.642
O 0.538 0.565 -2.894
H 2.868 -1.437 3.422
H 1.520 -0.332 3.817
H 1.189 -2.043 3.505
H 1.441 -0.289 -0.542
H -0.294 -1.111 -1.723
H -1.360 0.901 0.108
H -2.514 2.109 -1.936
H -1.848 2.094 -3.590
H -2.251 0.549 -2.786

Bonds of each atom but hydrogen, with their lengths:
C1: O2 1.434, H11 1.083, H12 1.087, H13 1.086
O2: C1 1.434, C3 1.339
C3: O2 1.339, O4 1.204, C5 1.491
O4: C3 1.204
C5: C3 1.491, N6 1.479, C7 1.476, H14 1.081
N6: C5 1.479, C7 1.446, H15 1.023
C7: C5 1.476, N6 1.446, S8 1.801, H16 1.082
S8: C7 1.801, C9 1.796, O10 1.487
C9: S8 1.796, H17 1.089, H18 1.086, H19 1.088
O10: S8 1.487

Double bonds: C3=O4, S8=O10

SMILES: COC(=O)[C@H]1N[C@@H]1[S@](C)=O

---

20
C8H11Cl
C -0.360 -1.167 1.984
C -0.492 0.051 1.439
C -0.652 1.268 2.304
C -0.462 0.233 -0.024
C -0.437 1.451 -0.593
C -0.505 -0.977 -0.873
C 0.365 -1.291 -1.840
C 1.584 -0.506 -2.171
Cl 1.368 0.392 -3.719
H -0.218 -2.051 1.377
H -0.379 -1.298 3.057
H -0.692 0.983 3.353
H 0.183 1.956 2.170
H -1.564 1.810 2.055
H -0.436 1.559 -1.668
H -0.429 2.353 0.001
H -1.323 -1.663 -0.683
H 0.197 -2.185 -2.425
H 2.442 -1.152 -2.332
H 1.810 0.235 -1.414

Bonds of each atom but hydrogen, with their lengths:
C1: C2 1.341, H10 1.082, H11 1.081
C2: C1 1.341, C3 1.502, C4 1.475
C3: C2 1.502, H12 1.088, H13 1.090, H14 1.090
C4: C2 1.475, C5 1.345, C6 1.479
C5: C4 1.345, H15 1.080, H16 1.080
C6: C4 1.479, C7 1.338, H17 1.084
C7: C6 1.338, C8 1.487, H18 1.082
C8: C7 1.487, Cl9 1.803, H19 1.086, H20 1.083
Cl9: C8 1.803

Double bonds: C1=C2, C4=C5, C6=C7

SMILES: C=C(C)C(=C)/C=C\CCl

---

16
C5H6F2O2S
C 0.780 -1.686 -1.082
S -0.121 -1.968 0.407
O -0.875 -3.176 0.268
O 0.761 -1.782 1.516
C -1.327 -0.636 0.430
C -0.710 0.676 0.388
C -0.161 1.745 0.321
C 0.522 3.037 0.298
F 1.489 3.034 -0.652
F -0.351 4.023 -0.017
H 1.507 -2.494 -1.137
H 0.098 -1.734 -1.926
H 1.280 -0.724 -1.022
H -1.870 -0.798 1.361
H -2.006 -0.797 -0.407
H 0.984 3.280 1.252

Bonds of each atom but hydrogen, with their lengths:
C1: S2 1.763, H11 1.088, H12 1.086, H13 1.086
S2: C1 1.763, O3 1.431, O4 1.429, C5 1.797
O3: S2 1.431
O4: S2 1.429
C5: S2 1.797, C6 1.450, H14 1.090, H15 1.090
C6: C5 1.450, C7 1.204
C7: C6 1.204, C8 1.462
C8: C7 1.462, F9 1.356, F10 1.354, H16 1.087
F9: C8 1.356
F10: C8 1.354

Double bonds: S2=O3, S2=O4
Triple bond: C6#C7

SMILES: CS(=O)(=O)CC#CC(F)F